Computed proton affinity by substituent (gas phase, 298.15 K, ±2 kJ/mol)

substituent	molecule	product	proton affinity (kJ/mol)
trifluoromethyl	CCc1cncc(C(F)(F)F)c1	CCc1c[nH+]cc(C(F)(F)F)c1	911
methylsulfonyl	CCc1cncc(S(C)(=O)=O)c1	CCc1c[nH+]cc(S(C)(=O)=O)c1	913
carbamoyl	CCc1cncc(C(N)=O)c1	CCc1c[nH+]cc(C(N)=O)c1	935
ethynyl	C#Cc1cncc(CC)c1	C#Cc1c[nH+]cc(CC)c1	938
mercapto	CCc1cncc(S)c1	CCc1c[nH+]cc(S)c1	941
methyl	CCc1cncc(C)c1	CCc1c[nH+]cc(C)c1	959
phenyl	CCc1cncc(-c2ccccc2)c1	CCc1c[nH+]cc(-c2ccccc2)c1	962
hydroxymethyl	CCc1cncc(CO)c1	CCc1c[nH+]cc(CO)c1	963
acetamido	CCc1cncc(NC(C)=O)c1	CCc1c[nH+]cc(NC(C)=O)c1	964
isopropyl	CCc1cncc(C(C)C)c1	CCc1c[nH+]cc(C(C)C)c1	965
tert-butyl	CCc1cncc(C(C)(C)C)c1	CCc1c[nH+]cc(C(C)(C)C)c1	970
aminomethyl	CCc1cncc(CN)c1	CCc1c[nH+]cc(CN)c1	970